Bond dissociation enthalpy by substituent, computed (gas phase, 298.15 K, ±2 kJ/mol)

substituent: molecule; product; bond dissociation enthalpy (kJ/mol)
- dimethylphosphino: CC(=O)c1ncccc1P(C)C; CC(=O)c1n[c]ccc1P(C)C + [H]; 450.1
- vinyl: C=Cc1cccnc1C(C)=O; C=Cc1cc[c]nc1C(C)=O + [H]; 450.4
- H: CC(=O)c1ccccn1; CC(=O)c1ccc[c]n1 + [H]; 450.7
- carbamoyl: CC(=O)c1ncccc1C(N)=O; CC(=O)c1n[c]ccc1C(N)=O + [H]; 451.0
- carboxy: CC(=O)c1ncccc1C(=O)O; CC(=O)c1n[c]ccc1C(=O)O + [H]; 451.6
- acetyl: CC(=O)c1cccnc1C(C)=O; CC(=O)c1cc[c]nc1C(C)=O + [H]; 451.7
- fluoro: CC(=O)c1ncccc1F; CC(=O)c1n[c]ccc1F + [H]; 453.7
- nitro: CC(=O)c1ncccc1[N+](=O)[O-]; CC(=O)c1n[c]ccc1[N+](=O)[O-] + [H]; 455.3

- 4-chlorophenyl: CC(C)(C)C(Br)CCc1ccc(Cl)cc1; CC(C)(C)C(Br)C[CH]c1ccc(Cl)cc1 + [H]; 373.2
- hydroxy: CC(C)(C)C(Br)CCO; CC(C)(C)C(Br)C[CH]O + [H]; 401.2
- 2-hydroxyethyl: CC(C)(C)C(Br)CCCCO; CC(C)(C)C(Br)C[CH]CCO + [H]; 414.0
- methoxymethyl: COCCCC(Br)C(C)(C)C; COC[CH]CC(Br)C(C)(C)C + [H]; 417.5
- fluoro: CC(C)(C)C(Br)CCF; CC(C)(C)C(Br)C[CH]F + [H]; 418.4
- H: CCC(Br)C(C)(C)C; [CH2]CC(Br)C(C)(C)C + [H]; 425.7

- ethynyl: C#CCC(O)CCN; C#C[CH]C(O)CCN + [H]; 374.3
- amino: NCCC(O)CN; N[CH]C(O)CCN + [H]; 386.1
- acetamido: CC(=O)NCC(O)CCN; CC(=O)N[CH]C(O)CCN + [H]; 389.3
- nitro: NCCC(O)C[N+](=O)[O-]; NCCC(O)[CH][N+](=O)[O-] + [H]; 408.4
- isopropyl: CC(C)CC(O)CCN; CC(C)[CH]C(O)CCN + [H]; 412.7
- ethyl: CCCC(O)CCN; CC[CH]C(O)CCN + [H]; 421.1
- fluoro: NCCC(O)CF; NCCC(O)[CH]F + [H]; 421.9
- trifluoromethyl: NCCC(O)CC(F)(F)F; NCCC(O)[CH]C(F)(F)F + [H]; 424.5